Bonds broken and formed, calculated (isolated molecules, 298.15 K, bond dissociation enthalpies in kcal/mol, from a machine-learned potential, ±0.5 kcal/mol)

OB(O)C1=CCCC1 + hydrogen peroxide, OO -> OB(O)C1=CCCC1O + water, O
Broken: C-H in OB(O)C1=CCCC1 85.2, O-O in hydrogen peroxide, OO 50.1
Formed: C-O in OB(O)C1=CCCC1O 83.8, H-O in water, O 118.6
ΔH = 135.3 - 202.4 = -67.1 kcal/mol